## Bonds broken and formed (computed, gas phase, 298.15 K, bond dissociation enthalpies in kcal/mol, from a machine-learned potential, ±0.4 kcal/mol)

N=CC1CCC1 + water (O) -> N=CO + cyclobutane (C1CCC1)
Broken: C-C in N=CC1CCC1 89.9, O-H in water (O) 118.6
Formed: C-O in N=CO 108.2, C-H in cyclobutane (C1CCC1) 99.8
ΔH = 208.5 - 208.0 = 0.5 kcal/mol

N=CCC(=O)O + bromine (BrBr) -> O=C(O)Br + N=CCBr
Broken: C-C in N=CCC(=O)O 82.2, Br-Br in bromine (BrBr) 46.0
Formed: C-Br in O=C(O)Br 68.8, C-Br in N=CCBr 59.3
ΔH = 128.2 - 128.1 = 0.1 kcal/mol

N=CCCO + hydrogen sulfide (S) -> N=CCC(O)S + hydrogen ([H][H])
Broken: C-H in N=CCCO 94.6, S-H in hydrogen sulfide (S) 90.9
Formed: C-S in N=CCC(O)S 70.2, H-H in hydrogen ([H][H]) 104.1
ΔH = 185.5 - 174.3 = 11.2 kcal/mol

N=CCN + methane (C) -> methylamine (CN) + CC=N
Broken: N-C in N=CCN 76.0, C-H in methane (C) 104.7
Formed: N-C in methylamine (CN) 84.2, C-H in CC=N 91.2
ΔH = 180.7 - 175.4 = 5.3 kcal/mol

N=CCl + hydrogen sulfide (S) -> N=CS + hydrogen chloride (Cl)
Broken: C-Cl in N=CCl 86.3, S-H in hydrogen sulfide (S) 90.9
Formed: C-S in N=CS 76.5, Cl-H in hydrogen chloride (Cl) 103.0
ΔH = 177.2 - 179.5 = -2.3 kcal/mol

N=CO + hydrogen peroxide (OO) -> OC=NO + water (O)
Broken: N-H in N=CO 99.7, O-O in hydrogen peroxide (OO) 50.1
Formed: N-O in OC=NO 67.0, H-O in water (O) 118.6
ΔH = 149.8 - 185.6 = -35.8 kcal/mol

BrCN=CCc1ccccc1 + hydrogen sulfide (S) -> SCBr + N=CCc1ccccc1
Broken: C-N in BrCN=CCc1ccccc1 74.3, S-H in hydrogen sulfide (S) 90.9
Formed: C-S in SCBr 72.3, N-H in N=CCc1ccccc1 90.0
ΔH = 165.2 - 162.3 = 2.9 kcal/mol

C#CC=NC + hydrogen bromide (Br) -> C#CC=NCBr + hydrogen ([H][H])
Broken: C-H in C#CC=NC 83.9, Br-H in hydrogen bromide (Br) 87.2
Formed: C-Br in C#CC=NCBr 52.2, H-H in hydrogen ([H][H]) 104.1
ΔH = 171.1 - 156.3 = 14.8 kcal/mol